Computed enthalpies of isomers (isolated molecules, 298.15 K)

**C9H7NO4 (±0.03 eV)**

| isomer | relative enthalpy (eV) |
| --- | --- |
| COC(=O)C(=O)C(=O)c1ccncc1 | 0.832 |
| COc1cc2ccc([N+](=O)[O-])cc2o1 | 3.159 |
| O=C1OC[C@@H]1c1ccc([N+](=O)[O-])cc1 | 2.974 |
| O=C=C(COc1ccccc1)[N+](=O)[O-] | 4.088 |
| O=CCC(=O)c1ccc([N+](=O)[O-])cc1 | 2.971 |
| CC(=O)OC(=O)C(=O)c1ccncc1 | 0.000 |
| O=C(O)Cc1cc(-c2ccco2)no1 | 1.367 |
| O=Cc1cccc(C(=O)C[N+](=O)[O-])c1 | 2.920 |

**C6H7F3N2O2 (±0.01 eV)**

| isomer | relative enthalpy (eV) |
| --- | --- |
| C=C[C@@H](N/C=C\[N+](=O)[O-])C(F)(F)F | 0.000 |
| C=C[C@@H](N/C=C/[N+](=O)[O-])C(F)(F)F | 0.178 |

**C17H23N3O3S (±0.015 eV)**

| isomer | relative enthalpy (eV) |
| --- | --- |
| COC(=O)[C@@H]1C[C@@H](CO[C@@H]2CCc3snnc3[C@@H]2C#N)CC[C@@H]1C | 0.035 |
| COC(=O)[C@@H]1C[C@@H](CO[C@H]2CCc3snnc3[C@H]2C#N)CC[C@@H]1C | 0.103 |
| COC(=O)[C@@H]1C[C@@H](CO[C@H]2CCc3snnc3[C@@H]2C#N)CC[C@@H]1C | 0.000 |
| COC(=O)[C@@H]1C[C@@H](CO[C@@H]2CCc3snnc3[C@H]2C#N)CC[C@@H]1C | 0.037 |

**C7H11NO3 (±0.02 eV)**

| isomer | relative enthalpy (eV) |
| --- | --- |
| C=CCC(=O)OCNC(C)=O | 0.227 |
| O=CCOC(=O)NCC1CC1 | 1.193 |
| CC(=O)OC[C@@H](C#N)CCO | 0.485 |
| COC(=O)C/C=N/CC(C)=O | 0.913 |
| CC(=O)[C@@H]1CCN(O)C(=O)C1 | 1.391 |
| COC(=O)/C=C/[C@@H](C=O)CN | 1.202 |
| CC(=O)NCC(=O)C[C@@H]1CO1 | 1.262 |
| CC(=O)[C@@H]1CC(=O)N(CO)C1 | 0.077 |
| CC(=O)C/C(O)=C/C(=O)CN | 0.579 |
| O=C(O)N(C1CCC1)[C@@H]1CO1 | 1.776 |
| CC(=O)OC/C=C\CC(N)=O | 0.000 |
| C=C[C@@H](O)N/C=C\CC(=O)O | 1.070 |

**C9H9ClOS (±0.01 eV)**

| isomer | relative enthalpy (eV) |
| --- | --- |
| O[C@@H](/C=C\S)c1ccc(Cl)cc1 | 0.000 |
| O[C@@H](/C=C/S)c1ccc(Cl)cc1 | 0.002 |

**C5H7NO (±0.007 eV)**

| isomer | relative enthalpy (eV) |
| --- | --- |
| N/C=C\C=C\C=O | 0.050 |
| N/C=C/C=C/C=O | 0.000 |
| N/C=C\C=C/C=O | 0.170 |
| N/C=C/C=C\C=O | 0.096 |

**C11H11NO (±0.01 eV)**

| isomer | relative enthalpy (eV) |
| --- | --- |
| C#C[C@@H]1N[C@H]1c1ccc(OC)cc1 | 0.000 |
| C#C[C@@H]1N[C@@H]1c1ccc(OC)cc1 | 0.063 |

**C13H14O4 (±0.012 eV)**

| isomer | relative enthalpy (eV) |
| --- | --- |
| C=CO[C@@H](/C=C/CC(=O)O)Oc1ccccc1 | 0.000 |
| C=CO[C@@H](/C=C\CC(=O)O)Oc1ccccc1 | 0.024 |